Computed geometry (isolated molecules, Å, at the energy minimum)

27
C12H12O3
O 2.13 -4.42 0.66
C 0.00 -0.30 -0.47
H -0.10 3.60 -0.83
H 1.62 -0.48 0.90
H 2.48 -1.99 2.53
H -1.39 3.27 1.34
C 0.96 -1.02 0.23
C -1.10 3.19 -0.84
H -3.46 4.50 -0.56
C 0.18 -3.06 -0.79
H -3.51 4.49 1.29
H 0.27 -4.13 -0.90
C 3.03 -2.50 1.74
H -1.64 3.53 -1.72
C -1.85 3.55 0.40
H -1.62 -0.39 -1.87
H 3.60 -1.75 1.19
C -0.05 1.17 -0.26
C -0.87 -0.96 -1.33
C -0.78 -2.34 -1.49
H 3.71 -3.23 2.17
O -1.00 1.76 -0.99
C -3.00 4.21 0.38
H -1.45 -2.85 -2.16
C 2.08 -3.22 0.81
C 1.06 -2.40 0.08
O 0.69 1.77 0.49
SMILES: C=CCOC(=O)c1cccc(C(C)=O)c1

24
C11H10O3
C 1.71 -1.43 -2.13
C 0.44 -0.54 -0.29
C -0.52 -1.54 -0.47
H 2.28 0.29 -0.97
H 3.60 -0.54 -2.77
O 3.12 -2.12 -3.92
H -3.20 3.88 1.99
H -1.64 0.80 3.29
H -3.40 2.39 3.07
C 1.55 -0.49 -1.12
O 1.09 1.39 0.93
O -0.78 0.30 1.54
C -0.36 -2.48 -1.49
C 2.90 -1.36 -3.01
C 0.75 -2.43 -2.32
C -1.57 2.54 2.04
C 0.31 0.49 0.78
H -1.10 -3.25 -1.63
H -0.01 1.48 3.06
H 0.90 -3.15 -3.11
C -0.97 1.28 2.58
C -2.79 2.96 2.38
H -0.96 3.11 1.36
H -1.38 -1.58 0.18
SMILES: C=CCOC(=O)c1cccc(C=O)c1

22
C10H9FO2
C -1.21 -0.95 4.05
H -2.14 -0.73 4.54
H 0.96 -1.55 2.75
C -1.15 -1.25 2.76
H 1.58 1.27 0.10
H -2.05 -1.28 2.15
O -1.02 -1.69 -0.32
C 0.18 0.19 -1.15
H 0.07 -2.59 1.61
C 0.12 -1.60 2.06
C 1.43 2.09 -1.87
F 2.32 3.05 -1.61
H -1.13 -0.67 -2.60
C 0.86 2.03 -3.13
H 1.14 2.76 -3.88
C 1.11 1.19 -0.87
C -0.21 -0.81 -0.13
O 0.44 -0.64 1.03
H -0.52 0.97 -4.37
H -0.31 -0.93 4.66
C -0.07 1.03 -3.39
C -0.41 0.11 -2.41
SMILES: C=CCOC(=O)c1cccc(F)c1